Enthalpies of homolysis of CC(C)(C)CC(C)(C)C, computed (isolated molecules, 298.15 K, ±2 kJ/mol):

bond,radicals formed,enthalpy of homolysis (kJ/mol)
C-H,[CH2]C(C)(C)CC(C)(C)C + [H],422.2
C-H,CC(C)(C)[CH]C(C)(C)C + [H],409.3
C-C,[CH3] + C[C](C)CC(C)(C)C,340.9
C-C,C[C](C)C + [CH2]C(C)(C)C,337.6